## Bond dissociation enthalpies, computed (isolated molecules, 298.15 K, ±0.4 kcal/mol)

### FC(F)c1nccs1

bond	radicals formed	bond dissociation enthalpy (kcal/mol)
C-F	[F] (fluorine atom) + F[CH]c1nccs1	105.7
C-C	F[CH]F + [c]1nccs1	103.9
C-H	F[C](F)c1nccs1 + [H] (hydrogen atom)	94.4
C-H	FC(F)c1n[c]cs1 + [H] (hydrogen atom)	115.3
C-H	FC(F)c1nc[c]s1 + [H] (hydrogen atom)	118.8

### Nc1c[nH]c(Br)n1

bond	radicals formed	bond dissociation enthalpy (kcal/mol)
C-N	[NH2] (amino radical) + Brc1n[c]c[nH]1	108.8
C-Br	Nc1c[nH][c]n1 + [Br] (bromine atom)	84.3
N-H	[NH]c1c[nH]c(Br)n1 + [H] (hydrogen atom)	86.4
C-H	Nc1[c][nH]c(Br)n1 + [H] (hydrogen atom)	111.0
N-H	NC1=C[N]C(Br)=N1 + [H] (hydrogen atom)	79.6